Enthalpies of homolysis of O=NCCO, calculated (gas phase, 298.15 K, from a machine-learned potential, ±1.7 kJ/mol)

| bond | radicals formed | enthalpy of homolysis (kJ/mol) |
| --- | --- | --- |
| C-N | [N]=O + [CH2]CO | 171 |
| C-C | [CH2]N=O + [CH2]O | 242 |
| C-O | [CH2]CN=O + hydroxyl radical, [OH] | 391 |
| C-H | O=N[CH]CO + hydrogen atom, [H] | 295 |
| C-H | O=NC[CH]O + hydrogen atom, [H] | 392 |
| O-H | [O]CCN=O + hydrogen atom, [H] | 451 |